## Conformers, computed (isolated molecules, atoms numbered as in the SMILES, hydrogens last, from a machine-learned potential, ±0.4 kJ/mol)

### O=Cc1cnc(CO)nc1

conformer	shape	relative energy (kJ/mol)
1	O1-C2-C3-C4 -179°; N5-C6-C7-O8 0°; C6-C7-O8-H15 0°; hydrogen bond O8-H···N5 2.03 Å	0.0
2	O1-C2-C3-C4 -179°; N5-C6-C7-O8 -86°; C6-C7-O8-H15 180°	21.1

### O=Cc1cnc(Cc2ccccc2)nc1

conformer	shape	relative energy (kJ/mol)
1	O1-C2-C3-C4 -179°; N5-C6-C7-C8 91°; C6-C7-C8-C9 -91°	0.0
2	O1-C2-C3-C4 0°; N5-C6-C7-C8 -87°; C6-C7-C8-C9 92°	0.0
3	O1-C2-C3-C4 180°; N5-C6-C7-C8 88°; C6-C7-C8-C9 -102°	0.2

### OCc1cnc(-c2ccccc2)nc1

conformer	shape	relative energy (kJ/mol)
1	H15-O1-C2-C3 -59°; O1-C2-C3-C4 -53°; N5-C6-C7-C8 1°	0.0
2	H15-O1-C2-C3 177°; O1-C2-C3-C4 160°; N5-C6-C7-C8 1°	3.1
3	H15-O1-C2-C3 0°; O1-C2-C3-C4 90°; N5-C6-C7-C8 179°	4.7

### OCc1cnc(C(F)(F)F)nc1

conformer	shape	relative energy (kJ/mol)
1	H13-O1-C2-C3 -64°; O1-C2-C3-C4 -48°; N5-C6-C7-F8 -152°	0.0
2	H13-O1-C2-C3 175°; O1-C2-C3-C4 -17°; N5-C6-C7-F8 -92°	0.8

### OCc1cnc(Cl)nc1

conformer	shape	relative energy (kJ/mol)
1	H10-O1-C2-C3 -63°; O1-C2-C3-C4 -48°	0.0
2	H10-O1-C2-C3 -175°; O1-C2-C3-C4 -160°	1.7

### OCc1ncc(-c2ccccc2)cn1

conformer	shape	relative energy (kJ/mol)
1	H15-O1-C2-C3 -4°; O1-C2-C3-N4 -177°; C5-C6-C7-C8 -140°; hydrogen bond O1-H···N14 2.02 Å	0.0
2	H15-O1-C2-C3 -179°; O1-C2-C3-N4 84°; C5-C6-C7-C8 140°	21.6